## Deprotonation enthalpies of C#CC=CC=CC=C, calculated (gas phase, 298.15 K, ±0.5 kcal/mol)

{"ion_formed": "[C-]#CC=CC=CC=C", "atom": "C", "deprotonation_enthalpy_kcal_per_mol": 368.3}